Calculated conformers (gas phase, atoms numbered as in the SMILES, hydrogens last, ±0.4 kJ/mol):

CC#C[C@@](N)(C#N)COC(C)=O

conformer,shape,ΔE (kJ/mol)
1,C3-C4-N5-H16 176°; C3-C4-C8-O9 179°; C4-C8-O9-C10 177°; C8-O9-C10-C11 -179°,0.0
2,C3-C4-N5-H16 53°; C3-C4-C8-O9 -179°; C4-C8-O9-C10 -94°; C8-O9-C10-C11 175°,2.1
3,C3-C4-N5-H16 54°; C3-C4-C8-O9 63°; C4-C8-O9-C10 -109°; C8-O9-C10-C11 175°,4.6
4,C3-C4-N5-H16 49°; C3-C4-C8-O9 -64°; C4-C8-O9-C10 -177°; C8-O9-C10-C11 180°,5.7
5,C3-C4-N5-H16 68°; C3-C4-C8-O9 -55°; C4-C8-O9-C10 104°; C8-O9-C10-C11 -174°,5.9

CC#C[C@@](N)(C#N)COC(F)(F)F

conformer,shape,ΔE (kJ/mol)
1,C3-C4-N5-H17 58°; C3-C4-C8-O9 179°; C4-C8-O9-C10 -178°; C8-O9-C10-F11 59°,0.0
2,C3-C4-N5-H17 56°; C3-C4-C8-O9 65°; C4-C8-O9-C10 -178°; C8-O9-C10-F11 -179°,4.0
3,C3-C4-N5-H17 -51°; C3-C4-C8-O9 177°; C4-C8-O9-C10 177°; C8-O9-C10-F11 59°,7.9
4,C3-C4-N5-H17 71°; C3-C4-C8-O9 -56°; C4-C8-O9-C10 177°; C8-O9-C10-F11 -61°,9.0
5,C3-C4-N5-H17 167°; C3-C4-C8-O9 57°; C4-C8-O9-C10 -180°; C8-O9-C10-F11 61°,11.9

CC#C[C@@](N)(C#N)Cc1ccc(N)cc1

conformer,shape,ΔE (kJ/mol)
1,C3-C4-N5-H19 177°; C3-C4-C8-C9 176°; C4-C8-C9-C10 86°; C11-C12-N13-H25 156°,0.0
2,C3-C4-N5-H19 -60°; C3-C4-C8-C9 65°; C4-C8-C9-C10 90°; C11-C12-N13-H25 26°,2.8
3,C3-C4-N5-H19 173°; C3-C4-C8-C9 -60°; C4-C8-C9-C10 91°; C11-C12-N13-H25 -27°,4.4
4,C3-C4-N5-H19 -58°; C3-C4-C8-C9 -57°; C4-C8-C9-C10 93°; C11-C12-N13-H25 27°,7.2
5,C3-C4-N5-H19 49°; C3-C4-C8-C9 53°; C4-C8-C9-C10 83°; C11-C12-N13-H25 156°,9.2

CC#CC[C@@](C)(N)C#N

conformer,shape,ΔE (kJ/mol)
1,C3-C4-C5-C6 -179°; C4-C5-N7-H18 177°,0.0
2,C3-C4-C5-C6 61°; C4-C5-N7-H18 -178°,3.0
3,C3-C4-C5-C6 -64°; C4-C5-N7-H18 59°,6.2
4,C3-C4-C5-C6 -176°; C4-C5-N7-H18 52°,8.1
5,C3-C4-C5-C6 60°; C4-C5-N7-H18 55°,11.6